# Computed reaction thermochemistry (isolated molecules, 298.15 K, machine-learned potential, ±0.6 kcal/mol)

reaction	heat of reaction (kcal/mol)	Gibbs energy of reaction (kcal/mol)	log10 K
N#CC1CCC(F)CC1 + O -> NC(=O)C1CCC(F)CC1	-16.2	-5.6	4.1
N#CC1CCC(F)CC1 + ClCl -> N#CC1CCC(F)(Cl)CC1 + Cl	-32.5	-31.6	23.1
N#CC1CCC(F)CC1 + C -> C#N + CC1CCC(F)CC1	9.7	9.3	-6.8
N#CC1CCC(F)CC1 + ClCl -> N#CC1CCC(F)C(Cl)C1 + Cl	-29.0	-28.4	20.8